# Electron affinities of radicals, calculated (gas phase, 298.15 K, from a machine-learned potential, ±2 kJ/mol)

radical: anion, electron affinity (kJ/mol)
C=Cc1ccc(C[NH])cn1: C=Cc1ccc(C[NH-])cn1, 120.0
C=Cc1ccc(C[O])cn1: C=Cc1ccc(C[O-])cn1, 232.5
C=Cc1ccc(C([NH])=O)nc1: C=Cc1ccc(C([NH-])=O)nc1, 289.2